One bond to hydrogen stretched or pressed, calculated positions (Å) and forces (meV/Å, ±9). Atoms in the order of the SMILES, hydrogens last

molecule,bond,relaxed length (Å),length (Å),"force on H, away from its neighbour (meV/Å)",energy above the relaxed shape (meV)
O=C(/C=C\[C@@H](O)B(O)O)C(F)(F)F,O9–H19,0.967,1.159,-4674,576
CC(=O)CCC(=N)c1ccco1,C1–H14,1.091,0.959,6412,370

# O=C(/C=C\[C@@H](O)B(O)O)C(F)(F)F

atom x y z Fx Fy Fz
O1 -1.562 0.007 -0.874 -208 264 -154
C2 -0.951 -1.042 -0.899 365 -210 93
C3 0.363 -1.296 -0.321 -142 2 -142
C4 0.912 -0.531 0.640 6 111 92
C5 0.360 0.689 1.304 61 -68 41
O6 0.899 0.768 2.619 8 -40 34
B7 0.668 2.001 0.443 -298 -64 -324
O8 1.618 2.828 0.961 100 49 84
O9 0.037 2.301 -0.709 -3189 -2987 -1092
C10 -1.595 -2.251 -1.611 -44 -78 5
F11 -1.640 -3.306 -0.795 1 47 -4
F12 -0.851 -2.587 -2.670 2 39 37
F13 -2.817 -1.984 -2.024 -7 18 -1
H14 0.875 -2.188 -0.651 -5 -16 -7
H15 1.876 -0.833 1.034 -21 -3 -5
H16 -0.729 0.594 1.375 5 13 3
H17 1.426 1.569 2.669 -8 10 -17
H18 1.753 3.617 0.431 -24 -27 3
H19 -0.775 1.513 -0.962 3398 2941 1354

# CC(=O)CCC(=N)c1ccco1

atom x y z Fx Fy Fz
C1 2.454 -2.796 -0.495 1868 818 -5738
C2 1.749 -1.590 -1.047 77 51 -149
O3 2.338 -0.575 -1.349 -34 -10 13
C4 0.248 -1.709 -1.241 2 -18 9
C5 -0.453 -0.384 -1.018 -7 6 -21
C6 -0.371 0.058 0.418 3 15 35
N7 0.191 -0.692 1.287 -1 -8 -16
C8 -0.959 1.360 0.724 -9 3 17
C9 -1.560 2.307 -0.049 -4 18 13
C10 -1.925 3.373 0.829 14 -17 24
C11 -1.518 2.992 2.065 -12 10 -44
O12 -0.929 1.772 2.024 12 -28 -10
H13 3.529 -2.650 -0.521 -1 6 -91
H14 2.157 -2.924 0.408 -1954 -876 6044
H15 2.178 -3.687 -1.059 37 20 -101
H16 0.089 -2.045 -2.270 2 3 15
H17 -0.147 -2.477 -0.579 -4 -1 1
H18 0.008 0.382 -1.644 1 0 0
H19 -1.504 -0.449 -1.307 12 -1 0
H20 0.167 -0.250 2.204 5 2 7
H21 -1.715 2.252 -1.111 -4 -2 -15
H22 -2.417 4.295 0.576 -3 3 -4
H23 -1.570 3.455 3.032 -1 5 11